Enthalpies of isomers, computed (isolated molecules, 298.15 K)

C17H18F3N3O (±0.3 kcal/mol)

isomer: ΔH relative to the lowest isomer listed (kcal/mol)
CN(C)[C@H]1c2cccnc2[C@@H]1CNc1cccc(OC(F)(F)F)c1: 0.0
CN(C)[C@H]1c2cccnc2[C@H]1CNc1cccc(OC(F)(F)F)c1: 0.9

C4H10BrNO (±0.3 kcal/mol)

CC[C@](N)(O)CBr: 0.0
N[C@H](CBr)CCO: 9.5
COC[C@H](N)CBr: 20.1
C[N+](C)([O-])CCBr: 65.5

C8H8Cl2 (±0.5 kcal/mol)

C[C@H](Cl)c1ccc(Cl)cc1: 0.0
ClCCc1cccc(Cl)c1: 1.1
ClCCc1ccc(Cl)cc1: 1.2
ClC[C@H](Cl)c1ccccc1: 1.9
ClCc1cccc(CCl)c1: 2.4
Cc1ccc(C(Cl)Cl)cc1: 3.3
ClC(Cl)Cc1ccccc1: 3.3

C13H14N4O3 (±0.3 kcal/mol)

N#C[C@H]1C[C@H](C#Cc2c[nH]c(O/C=N\O)c2)C[C@H]1NO: 0.0
N#C[C@H]1C[C@H](C#Cc2c[nH]c(O/C=N/O)c2)C[C@H]1NO: 0.3
N#C[C@H]1C[C@H](C#Cc2c[nH]c(O/C=N\O)c2)C[C@@H]1NO: 0.8
N#C[C@H]1C[C@H](C#Cc2c[nH]c(O/C=N/O)c2)C[C@@H]1NO: 0.8

C11H15NO4 (±0.3 kcal/mol)

CC[C@H](O)[C@H](O)Cc1ccc([N+](=O)[O-])cc1: 0.0
CC[C@H](O)[C@@H](O)Cc1ccc([N+](=O)[O-])cc1: 0.7

C9H16NOP (±0.2 kcal/mol)

C#C[C@H]1COC[C@H](N)[C@H]1P(C)C: 0.0
C#C[C@H]1COC[C@@H](N)[C@@H]1P(C)C: 0.7
C#C[C@H]1COC[C@H](N)[C@@H]1P(C)C: 1.1
C#C[C@H]1COC[C@@H](N)[C@H]1P(C)C: 1.6